## Bond strengths (calculated, gas phase, 298.15 K, from a machine-learned potential, ±2 kJ/mol)

### COC(=O)CC(C=O)CN

| bond | radicals formed | bond dissociation enthalpy (kJ/mol) |
| --- | --- | --- |
| C-O | methyl radical, [CH3] + NCC(C=O)CC([O])=O | 369 |
| C-O | methoxy radical, C[O] + NCC(C=O)C[C]=O | 421 |
| C-C | CO[C]=O + [CH2]C(C=O)CN | 394 |
| C-C | [CH2]C(=O)OC + NC[CH]C=O | 327 |
| C-C | COC(=O)C[CH]CN + formyl radical, [CH]=O | 352 |
| C-C | COC(=O)C[CH]C=O + [CH2]N | 311 |
| C-N | [CH2]C(C=O)CC(=O)OC + amino radical, [NH2] | 362 |
| C-H | [CH2]OC(=O)CC(C=O)CN + hydrogen atom, [H] | 417 |
| C-H | COC(=O)[CH]C(C=O)CN + hydrogen atom, [H] | 394 |
| C-H | COC(=O)C[C](C=O)CN + hydrogen atom, [H] | 373 |
| C-H | COC(=O)CC([C]=O)CN + hydrogen atom, [H] | 375 |
| C-H | COC(=O)CC([CH]N)C=O + hydrogen atom, [H] | 382 |
| N-H | COC(=O)CC(C=O)C[NH] + hydrogen atom, [H] | 422 |

### COC(=O)CC(CN)B(O)O

| bond | radicals formed | bond dissociation enthalpy (kJ/mol) |
| --- | --- | --- |
| C-O | methyl radical, [CH3] + NCC(CC([O])=O)B(O)O | 360 |
| C-O | methoxy radical, C[O] + NCC(C[C]=O)B(O)O | 416 |
| C-C | CO[C]=O + [CH2]C(CN)B(O)O | 391 |
| C-C | [CH2]C(=O)OC + NC[CH]B(O)O | 333 |
| C-C | COC(=O)C[CH]B(O)O + [CH2]N | 328 |
| C-N | [CH2]C(CC(=O)OC)B(O)O + amino radical, [NH2] | 367 |
| C-B | COC(=O)C[CH]CN + O[B]O | 442 |
| B-O | COC(=O)CC([B]O)CN + hydroxyl radical, [OH] | 646 |
| C-H | [CH2]OC(=O)CC(CN)B(O)O + hydrogen atom, [H] | 415 |
| C-H | COC(=O)[CH]C(CN)B(O)O + hydrogen atom, [H] | 386 |
| C-H | COC(=O)C[C](CN)B(O)O + hydrogen atom, [H] | 388 |
| C-H | COC(=O)CC([CH]N)B(O)O + hydrogen atom, [H] | 391 |
| N-H | COC(=O)CC(C[NH])B(O)O + hydrogen atom, [H] | 422 |
| O-H | COC(=O)CC(CN)B([O])O + hydrogen atom, [H] | 489 |

### COC(=O)CC(CN)SC

| bond | radicals formed | bond dissociation enthalpy (kJ/mol) |
| --- | --- | --- |
| C-O | methyl radical, [CH3] + CSC(CN)CC([O])=O | 369 |
| C-O | methoxy radical, C[O] + CSC(CN)C[C]=O | 422 |
| C-C | CO[C]=O + [CH2]C(CN)SC | 390 |
| C-C | [CH2]C(=O)OC + CS[CH]CN | 332 |
| C-C | COC(=O)C[CH]SC + [CH2]N | 319 |
| C-N | [CH2]C(CC(=O)OC)SC + amino radical, [NH2] | 359 |
| C-S | COC(=O)C[CH]CN + C[S] | 307 |
| C-S | COC(=O)CC([S])CN + methyl radical, [CH3] | 309 |
| C-H | [CH2]OC(=O)CC(CN)SC + hydrogen atom, [H] | 417 |
| C-H | COC(=O)[CH]C(CN)SC + hydrogen atom, [H] | 388 |
| C-H | COC(=O)C[C](CN)SC + hydrogen atom, [H] | 391 |
| C-H | COC(=O)CC([CH]N)SC + hydrogen atom, [H] | 381 |
| N-H | COC(=O)CC(C[NH])SC + hydrogen atom, [H] | 422 |
| C-H | [CH2]SC(CN)CC(=O)OC + hydrogen atom, [H] | 392 |

### COC(C)CN

| bond | radicals formed | bond dissociation enthalpy (kJ/mol) |
| --- | --- | --- |
| C-O | methyl radical, [CH3] + CC([O])CN | 349 |
| C-O | methoxy radical, C[O] + C[CH]CN | 366 |
| C-C | CO[CH]CN + methyl radical, [CH3] | 363 |
| C-C | C[CH]OC + [CH2]N | 331 |
| C-N | [CH2]C(C)OC + amino radical, [NH2] | 367 |
| C-H | [CH2]OC(C)CN + hydrogen atom, [H] | 400 |
| C-H | CO[C](C)CN + hydrogen atom, [H] | 401 |
| C-H | [CH2]C(CN)OC + hydrogen atom, [H] | 426 |
| C-H | COC(C)[CH]N + hydrogen atom, [H] | 385 |
| N-H | COC(C)C[NH] + hydrogen atom, [H] | 420 |